Calculated conformers of Cl[C@@H]1CNC[C@@H](OCc2nc[nH]n2)C1 (gas phase, atoms numbered as in the SMILES, hydrogens last, from a machine-learned potential, ±0.4 kJ/mol):

conformer  shape                                                                                         energy above the lowest (kJ/mol)
1          C5-C6-O7-C8 -74°; C6-O7-C8-C9 82°; O7-C8-C9-N10 44°; Cl1 on C2 equatorial; O7 on C6 axial     0.0
2          C5-C6-O7-C8 -165°; C6-O7-C8-C9 -79°; O7-C8-C9-N10 -53°; Cl1 on C2 equatorial; O7 on C6 axial  0.2
3          C5-C6-O7-C8 -160°; C6-O7-C8-C9 79°; O7-C8-C9-N10 -79°; Cl1 on C2 equatorial; O7 on C6 axial   3.9
4          C5-C6-O7-C8 -84°; C6-O7-C8-C9 -76°; O7-C8-C9-N10 82°; Cl1 on C2 equatorial; O7 on C6 axial    4.3
5          C5-C6-O7-C8 -165°; C6-O7-C8-C9 -168°; O7-C8-C9-N10 69°; Cl1 on C2 equatorial; O7 on C6 axial  5.5